**Computed acidities (isolated molecules, 298.15 K, ±0.5 kcal/mol)**

Nc1ccccc1O:

ion formed: atom, deprotonation enthalpy (kcal/mol)
Nc1ccccc1[O-]: O, 346.8
[NH-]c1ccccc1O: N, 364.8

Nc1ccccc1S:

Nc1ccccc1[S-]: S, 337.4
[NH-]c1ccccc1S: N, 361.2

O=C(O)c1ccccc1Br:

O=C([O-])c1ccccc1Br: O, 335.8

O=C(O)c1ccccc1C(F)(F)F:

O=C([O-])c1ccccc1C(F)(F)F: O, 334.3

O=C(O)c1ccccc1C1CC1:

O=C([O-])c1ccccc1C1CC1: O, 340.0

O=C(O)c1ccccc1CO:

O=C([O-])c1ccccc1CO: O, 330.4

O=C(O)c1ccccc1Cl:

O=C([O-])c1ccccc1Cl: O, 336.7

O=C(O)c1ccccc1O:

O=C(O)c1ccccc1[O-]: O, 327.9
O=C([O-])c1ccccc1O: O, 327.9